Calculated forces (kcal/mol/Å, ±0.2) and positions (Å), distorted molecules. Atoms in the order of the SMILES, hydrogens last

**COCN(C)/C=C/Oc1ccccc1**

Energy above the relaxed shape: 189.5 kcal/mol

C1: force (99.2, 117.6, -163.2); at (-0.541, 0.007, 3.385)
O2: force (-55.6, 50.2, -11.7); at (0.861, -0.123, 3.846)
C3: force (-24.7, -177.4, -43.1); at (1.871, 0.807, 3.071)
N4: force (19.4, -3.2, 79.4); at (2.017, 0.122, 1.712)
C5: force (-17.4, -20.0, 37.9); at (2.343, -1.271, 1.624)
C6: force (-20.2, -17.0, -103.1); at (1.297, 0.658, 0.743)
C7: force (7.0, -76.7, -13.0); at (1.039, 0.275, -0.537)
O8: force (65.2, 41.9, 73.0); at (0.367, 0.838, -1.630)
C9: force (111.3, 303.8, -149.5); at (-0.700, 0.254, -2.132)
C10: force (118.8, -24.8, 77.5); at (-1.125, 1.228, -3.249)
C11: force (-33.7, 149.3, -171.8); at (-2.145, 0.745, -3.886)
C12: force (-50.9, -180.9, 132.8); at (-2.945, -0.187, -3.508)
C13: force (124.9, 206.8, -111.0); at (-2.640, -1.023, -2.346)
C14: force (-149.5, -284.5, 190.1); at (-1.373, -0.678, -1.802)
H15: force (24.8, -32.5, 13.0); at (-0.890, 1.122, 3.313)
H16: force (-9.2, -6.3, 89.0); at (-0.509, -0.154, 2.070)
H17: force (-54.6, -69.6, 55.7); at (-1.352, -0.390, 3.793)
H18: force (-13.4, 34.9, 18.9); at (1.803, 1.825, 2.840)
H19: force (41.4, 35.2, 15.8); at (2.594, 0.245, 3.611)
H20: force (7.1, 21.8, 24.0); at (2.997, -1.745, 2.338)
H21: force (-25.6, 12.5, 2.7); at (1.565, -2.026, 1.559)
H22: force (40.4, -5.1, -74.2); at (2.855, -1.409, 0.768)
H23: force (-33.0, 94.9, 21.5); at (1.049, 1.595, 0.945)
H24: force (9.7, 0.3, 18.5); at (1.282, -0.731, -0.898)
H25: force (-44.3, -36.3, 7.6); at (-0.351, 2.059, -3.499)
H26: force (25.6, -28.4, 47.2); at (-2.539, 1.334, -4.864)
H27: force (-46.3, 2.5, -42.3); at (-3.672, -0.693, -4.027)
H28: force (-97.2, -145.7, 50.3); at (-3.100, -1.790, -2.080)
H29: force (-19.2, 36.7, -71.7); at (-1.029, -1.287, -0.734)

**COC[C@H](N)CO**

Energy above the relaxed shape: 29.8 kcal/mol

C1: force (-45.2, -36.3, 27.1); at (1.180, -1.946, -1.598)
O2: force (-1.9, -9.3, 15.2); at (0.968, -0.617, -1.221)
C3: force (-31.3, 75.4, -97.9); at (-0.167, -0.541, -0.343)
C4: force (-1.0, -142.5, 123.8); at (-0.245, 0.998, 0.018)
N5: force (-66.0, 94.0, 57.9); at (0.934, 1.197, 0.824)
C6: force (56.1, -33.8, 56.3); at (-1.487, 1.149, 0.904)
O7: force (-61.5, 14.3, -69.2); at (-1.420, 0.337, 2.186)
H8: force (-4.9, 22.3, -22.8); at (1.294, -2.648, -0.697)
H9: force (18.2, 3.5, 10.4); at (0.291, -2.310, -2.188)
H10: force (27.7, 5.7, -19.6); at (2.046, -2.061, -2.177)
H11: force (30.5, -1.4, 24.8); at (-1.116, -0.764, -0.975)
H12: force (3.9, -26.2, 41.8); at (-0.079, -1.180, 0.463)
H13: force (-9.2, 66.9, -104.7); at (-0.308, 1.542, -0.787)
H14: force (76.2, -38.9, -45.3); at (1.719, 0.847, 0.454)
H15: force (-2.8, -32.2, -1.2); at (1.097, 2.224, 0.964)
H16: force (-9.8, 44.9, 9.2); at (-1.547, 2.135, 1.224)
H17: force (-43.6, -13.7, -24.4); at (-2.344, 0.835, 0.430)
H18: force (64.6, 7.2, 18.5); at (-0.550, 0.424, 2.455)